Computed electron affinities of radicals (isolated molecules, 298.15 K, from a machine-learned potential, ±0.5 kcal/mol)

radical: anion, electron affinity (kcal/mol)
C=CC1C[C](N)C(=O)O1: C=CC1C[C-](N)C(=O)O1, 27.9
C=CC1CC([NH])C(=O)O1: C=CC1CC([NH-])C(=O)O1, 36.5
C=CC1C[C](C)C(=O)O1: C=CC1C[C-](C)C(=O)O1, 37.4
C=CC1C[C](S)C(=O)O1: C=CC1C[C-](S)C(=O)O1, 42.9
C#CC1C[CH]C(=O)O1: C#CC1C[CH-]C(=O)O1, 45.2
C#C[C]1CC(O)OC1=O: C#C[C-]1CC(O)OC1=O, 52.3
C=CC1CC([S])C(=O)O1: C=CC1CC([S-])C(=O)O1, 63.9
CC1C[C](C#N)C(=O)O1: CC1C[C-](C#N)C(=O)O1, 64.2
[C]#CC1CCC(=O)O1: [C-]#CC1CCC(=O)O1, 81.8
[C]#CC1CC(O)OC1=O: [C-]#CC1CC(O)OC1=O, 87.3